Proton affinities (calculated, isolated molecules, 298.15 K, machine-learned potential, ±0.02 eV)

CC(=O)OCC(C)CN:

| ion formed | atom | proton affinity (eV) |
| --- | --- | --- |
| CC(=O)OCC(C)C[NH3+] | N | 9.990 |

CC(C)C(C)CN:

| ion formed | atom | proton affinity (eV) |
| --- | --- | --- |
| CC(C)C(C)C[NH3+] | N | 9.645 |

CC(C)C(CN)CCN:

| ion formed | atom | proton affinity (eV) |
| --- | --- | --- |
| CC(C)C(C[NH3+])CCN | N | 10.449 |
| CC(C)C(CN)CC[NH3+] | N | 10.368 |

CC(C)CC(Br)CN:

| ion formed | atom | proton affinity (eV) |
| --- | --- | --- |
| CC(C)CC(Br)C[NH3+] | N | 9.478 |

CC(C)CCCN:

| ion formed | atom | proton affinity (eV) |
| --- | --- | --- |
| CC(C)CCC[NH3+] | N | 9.592 |

CC(CN)B(O)O:

| ion formed | atom | proton affinity (eV) |
| --- | --- | --- |
| CC(C[NH3+])B(O)O | N | 9.714 |
| CC(CN)B(O)[OH2+] | O | 8.238 |